Calculated positions (bohr), molecules relaxed and distorted. Atoms in the order of the SMILES, hydrogens last

FC(F)(F)c1ccc([C@@H]2CC[C@@H](S)C2)cc1:

0.1072 hartree higher:
F1: at (3.523, 6.605, -6.383)
C2: at (4.518, 4.300, -6.095)
F3: at (6.880, 4.632, -5.231)
F4: at (4.722, 3.273, -8.394)
C5: at (2.981, 2.693, -4.342)
C6: at (1.683, 3.809, -2.344)
C7: at (0.342, 2.306, -0.670)
C8: at (0.270, -0.320, -0.948)
C9: at (-1.159, -1.942, 0.899)
C10: at (-3.952, -1.130, 1.325)
C11: at (-4.222, -0.645, 4.173)
C12: at (-2.167, -2.277, 5.381)
S13: at (-3.309, -5.528, 5.465)
C14: at (0.038, -1.918, 3.561)
C15: at (1.578, -1.397, -2.962)
C16: at (2.632, 0.348, -4.186)
H17: at (1.712, 5.837, -2.114)
H18: at (-0.669, 3.190, 0.875)
H19: at (-1.138, -3.876, 0.194)
H20: at (-5.204, -2.650, 0.735)
H21: at (-4.441, 0.532, 0.216)
H22: at (-6.109, -1.044, 4.891)
H23: at (-3.795, 1.327, 4.608)
H24: at (-1.723, -1.695, 7.300)
H25: at (-1.147, -6.578, 6.247)
H26: at (1.518, -3.331, 3.769)
H27: at (0.881, -0.066, 3.928)
H28: at (1.530, -3.426, -3.219)
H29: at (3.932, -0.773, -6.211)

Relaxed:
F1: at (3.523, 6.605, -6.383)
C2: at (4.518, 4.300, -6.095)
F3: at (6.880, 4.632, -5.231)
F4: at (4.722, 3.273, -8.394)
C5: at (2.981, 2.693, -4.342)
C6: at (1.683, 3.809, -2.344)
C7: at (0.342, 2.306, -0.670)
C8: at (0.270, -0.320, -0.948)
C9: at (-1.159, -1.942, 0.899)
C10: at (-3.952, -1.130, 1.325)
C11: at (-4.222, -0.645, 4.173)
C12: at (-2.167, -2.277, 5.381)
S13: at (-3.309, -5.528, 5.465)
C14: at (0.038, -1.918, 3.561)
C15: at (1.578, -1.397, -2.962)
C16: at (2.932, 0.089, -4.654)
H17: at (1.712, 5.837, -2.114)
H18: at (-0.669, 3.190, 0.875)
H19: at (-1.138, -3.876, 0.194)
H20: at (-5.204, -2.650, 0.735)
H21: at (-4.441, 0.532, 0.216)
H22: at (-6.109, -1.044, 4.891)
H23: at (-3.795, 1.327, 4.608)
H24: at (-1.723, -1.695, 7.300)
H25: at (-1.147, -6.578, 6.247)
H26: at (1.518, -3.331, 3.769)
H27: at (0.881, -0.066, 3.928)
H28: at (1.530, -3.426, -3.219)
H29: at (3.932, -0.773, -6.211)

C=C=CCCC(C)=O:

Relaxed:
C1: at (-6.114, -0.548, 0.407)
C2: at (-4.431, 1.258, 0.282)
C3: at (-2.747, 3.065, 0.156)
C4: at (0.063, 2.671, -0.028)
C5: at (0.831, -0.086, -0.055)
C6: at (3.658, -0.463, -0.230)
C7: at (4.565, -3.163, -0.272)
O8: at (5.114, 1.300, -0.336)
H9: at (-6.719, -1.303, 2.208)
H10: at (-6.960, -1.320, -1.287)
H11: at (-3.413, 5.004, 0.186)
H12: at (0.988, 3.632, 1.546)
H13: at (0.769, 3.602, -1.727)
H14: at (0.153, -1.059, 1.638)
H15: at (-0.047, -1.082, -1.639)
H16: at (3.944, -4.142, 1.431)
H17: at (6.611, -3.211, -0.398)
H18: at (3.740, -4.155, -1.878)

0.0691 hartree higher:
C1: at (-6.114, -0.548, 0.407)
C2: at (-4.431, 1.258, 0.282)
C3: at (-2.747, 3.065, 0.156)
C4: at (0.063, 2.671, -0.028)
C5: at (0.831, -0.086, -0.055)
C6: at (3.367, -0.816, -0.209)
C7: at (4.565, -3.163, -0.272)
O8: at (5.114, 1.300, -0.336)
H9: at (-6.719, -1.303, 2.208)
H10: at (-6.960, -1.320, -1.287)
H11: at (-3.413, 5.004, 0.186)
H12: at (0.988, 3.632, 1.546)
H13: at (0.769, 3.602, -1.727)
H14: at (0.153, -1.059, 1.638)
H15: at (-0.047, -1.082, -1.639)
H16: at (3.944, -4.142, 1.431)
H17: at (6.611, -3.211, -0.398)
H18: at (3.740, -4.155, -1.878)